# Bond strengths, computed (isolated molecules, 298.15 K, machine-learned potential, ±0.02 eV)

## Fc1csc(C2CC2)n1

| bond | radicals formed | bond dissociation enthalpy (eV) |
| --- | --- | --- |
| C-F | [F] + [c]1csc(C2CC2)n1 | 5.522 |
| C-C | Fc1cs[c]n1 + [CH]1CC1 | 5.051 |
| C-H | Fc1[c]sc(C2CC2)n1 + [H] | 5.238 |
| C-H | Fc1csc([C]2CC2)n1 + [H] | 4.231 |
| C-H | Fc1csc(C2[CH]C2)n1 + [H] | 4.728 |

## Fc1csc(Cc2ccccc2)n1

| bond | radicals formed | bond dissociation enthalpy (eV) |
| --- | --- | --- |
| C-F | [F] + [c]1csc(Cc2ccccc2)n1 | 5.499 |
| C-C | Fc1cs[c]n1 + [CH2]c1ccccc1 | 4.039 |
| C-C | [CH2]c1nc(F)cs1 + [c]1ccccc1 | 3.837 |
| C-H | Fc1[c]sc(Cc2ccccc2)n1 + [H] | 5.225 |
| C-H | Fc1csc([CH]c2ccccc2)n1 + [H] | 3.410 |
| C-H | Fc1csc(Cc2[c]cccc2)n1 + [H] | 4.886 |
| C-H | Fc1csc(Cc2c[c]ccc2)n1 + [H] | 4.884 |
| C-H | Fc1csc(Cc2cc[c]cc2)n1 + [H] | 4.896 |

## Fc1csc(F)n1

| bond | radicals formed | bond dissociation enthalpy (eV) |
| --- | --- | --- |
| C-F | [F] + Fc1n[c]cs1 | 5.508 |
| C-F | Fc1cs[c]n1 + [F] | 5.356 |
| C-H | Fc1[c]sc(F)n1 + [H] | 5.249 |

## Fc1nc(-c2ccccc2)cs1

| bond | radicals formed | bond dissociation enthalpy (eV) |
| --- | --- | --- |
| C-F | [F] + [c]1nc(-c2ccccc2)cs1 | 5.333 |
| C-C | Fc1n[c]cs1 + [c]1ccccc1 | 5.290 |
| C-H | Fc1nc(-c2[c]cccc2)cs1 + [H] | 4.855 |
| C-H | Fc1nc(-c2c[c]ccc2)cs1 + [H] | 4.889 |
| C-H | Fc1nc(-c2cc[c]cc2)cs1 + [H] | 4.901 |
| C-H | Fc1nc(-c2ccccc2)[c]s1 + [H] | 5.122 |

## Fc1nc(C2CC2)cs1

| bond | radicals formed | bond dissociation enthalpy (eV) |
| --- | --- | --- |
| C-F | [F] + [c]1nc(C2CC2)cs1 | 5.258 |
| C-C | Fc1n[c]cs1 + [CH]1CC1 | 5.031 |
| C-H | Fc1nc([C]2CC2)cs1 + [H] | 4.250 |
| C-H | Fc1nc(C2[CH]C2)cs1 + [H] | 4.710 |
| C-H | Fc1nc(C2CC2)[c]s1 + [H] | 5.136 |

## Fc1nc(Cc2ccccc2)cs1

| bond | radicals formed | bond dissociation enthalpy (eV) |
| --- | --- | --- |
| C-F | [F] + [c]1nc(Cc2ccccc2)cs1 | 5.336 |
| C-C | Fc1n[c]cs1 + [CH2]c1ccccc1 | 4.150 |
| C-C | [CH2]c1csc(F)n1 + [c]1ccccc1 | 3.963 |
| C-H | Fc1nc([CH]c2ccccc2)cs1 + [H] | 3.606 |
| C-H | Fc1nc(Cc2[c]cccc2)cs1 + [H] | 4.894 |
| C-H | Fc1nc(Cc2c[c]ccc2)cs1 + [H] | 4.886 |
| C-H | Fc1nc(Cc2cc[c]cc2)cs1 + [H] | 4.899 |
| C-H | Fc1nc(Cc2ccccc2)[c]s1 + [H] | 5.175 |

## N#Cc1csc(-c2ccccc2)n1

| bond | radicals formed | bond dissociation enthalpy (eV) |
| --- | --- | --- |
| C-C | [C]#N + [c]1csc(-c2ccccc2)n1 | 5.771 |
| C-C | N#Cc1cs[c]n1 + [c]1ccccc1 | 5.245 |
| C-H | N#Cc1[c]sc(-c2ccccc2)n1 + [H] | 5.198 |
| C-H | N#Cc1csc(-c2[c]cccc2)n1 + [H] | 4.876 |
| C-H | N#Cc1csc(-c2c[c]ccc2)n1 + [H] | 4.903 |
| C-H | N#Cc1csc(-c2cc[c]cc2)n1 + [H] | 4.909 |

## N#Cc1csc(C(=O)O)n1

| bond | radicals formed | bond dissociation enthalpy (eV) |
| --- | --- | --- |
| C-C | [C]#N + O=C(O)c1n[c]cs1 | 5.724 |
| C-C | N#Cc1cs[c]n1 + O=[C]O | 4.495 |
| C-O | N#Cc1csc([C]=O)n1 + [OH] | 4.790 |
| C-H | N#Cc1[c]sc(C(=O)O)n1 + [H] | 5.218 |
| O-H | N#Cc1csc(C([O])=O)n1 + [H] | 4.913 |